# Calculated conformers of CC(C)CC(=O)N(C)Cc1ccco1 (isolated molecules, atoms numbered as in the SMILES, hydrogens last, machine-learned potential, ±0.1 kcal/mol)

conformer,shape,ΔE (kcal/mol)
1,C1-C2-C4-C5 -68°; C2-C4-C5-O6 -17°; C4-C5-N7-C8 -176°; C5-N7-C9-C10 -86°; N7-C9-C10-C11 12°,0.00
2,C1-C2-C4-C5 -180°; C2-C4-C5-O6 99°; C4-C5-N7-C8 9°; C5-N7-C9-C10 -83°; N7-C9-C10-C11 91°,0.00
3,C1-C2-C4-C5 -167°; C2-C4-C5-O6 10°; C4-C5-N7-C8 -175°; C5-N7-C9-C10 -93°; N7-C9-C10-C11 -111°,0.29
4,C1-C2-C4-C5 -177°; C2-C4-C5-O6 -101°; C4-C5-N7-C8 18°; C5-N7-C9-C10 -85°; N7-C9-C10-C11 89°,0.43
5,C1-C2-C4-C5 70°; C2-C4-C5-O6 11°; C4-C5-N7-C8 5°; C5-N7-C9-C10 -114°; N7-C9-C10-C11 -120°,0.53